**Reaction enthalpies from bond strengths, computed (isolated molecules, 298.15 K, bond dissociation enthalpies in kJ/mol, from a machine-learned potential, ±2 kJ/mol)**

COc1ccc(N(C)C)cn1 + CCl → C + COc1cc(Cl)c(N(C)C)cn1; broken H-C in COc1ccc(N(C)C)cn1 465.4, C-Cl in CCl 349.7; formed H-C in C 438.0, C-Cl in COc1cc(Cl)c(N(C)C)cn1 393.8; ΔH 815.1 - 831.8 = -16.7 kJ/mol